Geometry (calculated, isolated molecules, Å, at the energy minimum)

17
C5H11N
H 2.124 -1.292 0.353
C -1.025 0.229 0.079
H -1.878 0.332 0.755
H 0.919 -1.419 -1.009
C -0.658 1.603 -0.457
H 0.521 0.126 1.633
C 0.110 -0.443 0.808
H -0.371 2.245 0.387
H 0.629 2.414 -1.826
H -1.342 -0.403 -0.753
C 1.087 -1.302 0.051
H 1.219 1.100 -1.076
H -0.734 -2.471 0.550
H -1.536 2.055 -0.918
N 0.381 1.497 -1.480
C 0.093 -1.932 0.988
H 0.461 -2.340 1.917
SMILES: NCCC1CC1